# Conformers of CC(=O)N[C@@H]1C[C@@H]2CCCS[C@H]2CN1, calculated (gas phase, atoms numbered as in the SMILES, hydrogens last, ±0.1 kcal/mol)

conformer: shape, ΔE (kcal/mol)
- 1: C1-C2-N4-C5 173°; C2-N4-C5-C6 -84°; N4 on C5 equatorial; C8 on C7 equatorial; S11 on C12 equatorial; C6 on C7 equatorial; C13 on C12 equatorial, 0.00
- 2: C1-C2-N4-C5 172°; C2-N4-C5-C6 70°; N4 on C5 equatorial; C8 on C7 equatorial; S11 on C12 equatorial; C6 on C7 equatorial; C13 on C12 equatorial; hydrogen bond N14-H···O3 2.26 Å, 1.08
- 3: C1-C2-N4-C5 -174°; C2-N4-C5-C6 -69°; N4 on C5 equatorial; C8 on C7 equatorial; S11 on C12 equatorial; C6 on C7 equatorial; C13 on C12 equatorial, 1.54
- 4: C1-C2-N4-C5 11°; C2-N4-C5-C6 -164°; N4 on C5 equatorial; C8 on C7 equatorial; S11 on C12 equatorial; C6 on C7 equatorial; C13 on C12 equatorial, 2.33
- 5: C1-C2-N4-C5 -12°; C2-N4-C5-C6 -91°; N4 on C5 equatorial; C8 on C7 equatorial; S11 on C12 equatorial; C6 on C7 equatorial; C13 on C12 equatorial, 2.53